Proton affinities of CC(C)c1coc(C2CC2)n1, computed (gas phase, 298.15 K, ±2 kJ/mol)

ion formed: atom; proton affinity (kJ/mol)
- CC(C)c1coc(C2CC2)[nH+]1: N; 943